## Bond lengths and angles (calculated, isolated molecules, atoms numbered as in the SMILES, hydrogens last)

### CC(C)[C@H]1C[C@@H](/N=N/c2ncns2)N1

bond	length (Å)
C1-C2	1.522
C2-C3	1.523
C2-C4	1.513
C4-C5	1.543
C5-C6	1.539
C6-N7	1.460
N7=N8	1.248
N8-C9	1.413
C9:N10	1.304
N10:C11	1.363
C11:N12	1.314
N12:S13	1.648
C6-N14	1.458
N14-C4	1.485
S13:C9	1.719

angle	value (degrees)
C1-C2-C3	111.5
C1-C2-C4	110.2
C3-C2-C4	110.1
C2-C4-C5	118.6
C2-C4-N14	115.1
C5-C4-N14	88.3
C4-C5-C6	86.0
C5-C6-N7	114.0
C5-C6-N14	89.5
N7-C6-N14	112.8
C6-N7-N8	112.1
N7-N8-C9	111.3
N8-C9-N10	121.9
N8-C9-S13	125.1

### O/N=C\c1nnc2ccc(C[C@H](O)OC(F)(F)F)cc2n1

bond	length (Å)
O1-N2	1.361
N2=C3	1.290
C3-C4	1.459
C4:N5	1.379
N5:N6	1.290
N6:C7	1.366
C7:C8	1.411
C8:C9	1.370
C9:C10	1.423
C10-C11	1.503
C11-C12	1.524
C12-O13	1.383
C12-O14	1.438
O14-C15	1.345
C15-F16	1.330
C15-F17	1.319
C15-F18	1.339
C10:C19	1.375
C19:C20	1.410
C20:N21	1.356
N21:C4	1.318
C20:C7	1.407

angle	value (degrees)
O1-N2-C3	118.4
N2-C3-C4	128.7
C3-C4-N5	113.6
C3-C4-N21	120.7
N5-C4-N21	125.7
C4-N5-N6	119.0
N5-N6-C7	119.0
N6-C7-C8	118.7
N6-C7-C20	121.1
C8-C7-C20	120.1
C7-C8-C9	119.0
C8-C9-C10	121.3
C9-C10-C11	119.3
C9-C10-C19	119.8

### COc1ccc(-c2ccc(F)cc2)s1

bond	length (Å)
C1-O2	1.419
O2-C3	1.346
C3:C4	1.366
C4:C5	1.426
C5:C6	1.366
C6-C7	1.464
C7:C8	1.398
C8:C9	1.389
C9:C10	1.382
C10-F11	1.344
C10:C12	1.383
C12:C13	1.388
C6:S14	1.736
S14:C3	1.726
C13:C7	1.399

angle	value (degrees)
C1-O2-C3	114.3
O2-C3-C4	130.9
O2-C3-S14	116.6
C4-C3-S14	112.5
C3-C4-C5	111.4
C4-C5-C6	114.0
C5-C6-C7	128.6
C5-C6-S14	110.7
C7-C6-S14	120.8
C6-C7-C8	121.4
C6-C7-C13	120.2
C8-C7-C13	118.4
C7-C8-C9	121.1
C8-C9-C10	118.6

### NCc1ncccc1Br

bond	length (Å)
N1-C2	1.447
C2-C3	1.516
C3:N4	1.333
N4:C5	1.336
C5:C6	1.386
C6:C7	1.389
C7:C8	1.383
C8-Br9	1.890
C8:C3	1.399

angle	value (degrees)
N1-C2-C3	116.1
C2-C3-N4	117.7
C2-C3-C8	121.8
N4-C3-C8	120.6
C3-N4-C5	119.0
N4-C5-C6	123.5
C5-C6-C7	118.2
C6-C7-C8	118.0
C7-C8-Br9	119.0
C7-C8-C3	120.7
Br9-C8-C3	120.3

### C[C@H]1CS[C@H](N(C)c2nc[nH]n2)C1

bond	length (Å)
C1-C2	1.520
C2-C3	1.523
C3-S4	1.817
S4-C5	1.856
C5-N6	1.445
N6-C7	1.453
N6-C8	1.379
C8:N9	1.366
N9:C10	1.317
C10:N11	1.336
N11:N12	1.360
C5-C13	1.528
C13-C2	1.526
N12:C8	1.328

angle	value (degrees)
C1-C2-C3	112.5
C1-C2-C13	112.7
C3-C2-C13	105.3
C2-C3-S4	106.9
C3-S4-C5	94.3
S4-C5-N6	113.5
S4-C5-C13	105.4
N6-C5-C13	113.9
C5-N6-C7	118.4
C5-N6-C8	114.7
C7-N6-C8	115.9
N6-C8-N9	122.4
N6-C8-N12	122.5
N9-C8-N12	115.0

### C[C@H]1CS[C@@H](N(C)c2nc[nH]n2)C1

bond	length (Å)
C1-C2	1.520
C2-C3	1.525
C3-S4	1.815
S4-C5	1.864
C5-N6	1.441
N6-C7	1.456
N6-C8	1.379
C8:N9	1.366
N9:C10	1.317
C10:N11	1.336
N11:N12	1.360
C5-C13	1.523
C13-C2	1.522
N12:C8	1.328

angle	value (degrees)
C1-C2-C3	112.6
C1-C2-C13	113.0
C3-C2-C13	104.7
C2-C3-S4	105.9
C3-S4-C5	93.5
S4-C5-N6	113.7
S4-C5-C13	105.6
N6-C5-C13	113.8
C5-N6-C7	117.8
C5-N6-C8	115.0
C7-N6-C8	116.3
N6-C8-N9	122.5
N6-C8-N12	122.5
N9-C8-N12	114.9